Calculated tautomers (gas phase, 298.15 K, from a machine-learned potential, ±1.4 kJ/mol):

tautomer A	tautomer B	ΔH (A to B) (kJ/mol)	ΔG (A to B) (kJ/mol)	B at equilibrium (%)
CC(=O)OCC=N	CC(=O)OC=CN	-0.7	-1.0	60
C=C(O)OCC=N	CC(=O)OC=CN	-107.8	-114.3	>99
C=C(O)OC=CN	CC(=O)OC=CN	-108.3	-110.9	>99